**Bonds broken and formed, calculated (gas phase, 298.15 K, bond dissociation enthalpies in kJ/mol, ±1.9 kJ/mol)**

COCC=C(C)O + BrBr → CC(O)=CBr + COCBr
Broken: C-C in COCC=C(C)O 425.8, Br-Br in BrBr 192.5
Formed: C-Br in CC(O)=CBr 353.4, C-Br in COCBr 290.0
ΔH = 618.3 - 643.4 = -25.1 kJ/mol

CSC=C(C)O + C → CO + CC=CSC
Broken: O-C in CSC=C(C)O 470.9, C-H in C 438.0
Formed: O-C in CO 384.1, C-H in CC=CSC 449.9
ΔH = 908.9 - 834.0 = 74.9 kJ/mol